Calculated reaction enthalpies from bond strengths (gas phase, 298.15 K, bond dissociation enthalpies in kcal/mol, ±0.5 kcal/mol):

C#CCC(=O)C=CCc1ccccc1 + chlorine (ClCl) -> C#CC(Cl)C(=O)C=CCc1ccccc1 + hydrogen chloride (Cl): ΔH -24.7 kcal/mol
  broken: C-H in C#CCC(=O)C=CCc1ccccc1 84.4, Cl-Cl in chlorine (ClCl) 57.8
  formed: C-Cl in C#CC(Cl)C(=O)C=CCc1ccccc1 63.9, H-Cl in hydrogen chloride (Cl) 103.0

C#CCC=CC(=O)CBr + ammonia (N) -> C#CCC=CN + O=CCBr: ΔH 12.6 kcal/mol
  broken: C-C in C#CCC=CC(=O)CBr 97.1, N-H in ammonia (N) 107.2
  formed: C-N in C#CCC=CN 103.0, C-H in O=CCBr 88.7

C#CCC=CC(=O)CCC + hydrogen peroxide (OO) -> ethanol (CCO) + C#CCC=CC(=O)CO: ΔH -50.9 kcal/mol
  broken: C-C in C#CCC=CC(=O)CCC 83.0, O-O in hydrogen peroxide (OO) 50.1
  formed: C-O in ethanol (CCO) 93.9, C-O in C#CCC=CC(=O)CO 90.1

C#CCC=CC(=O)CCN + hydrogen fluoride (F) -> NCF + C#CCC=CC(C)=O: ΔH 4.6 kcal/mol
  broken: C-C in C#CCC=CC(=O)CCN 77.7, F-H in hydrogen fluoride (F) 136.3
  formed: C-F in NCF 113.6, C-H in C#CCC=CC(C)=O 95.8

C#CCC=CC(=O)CF + ammonia (N) -> C#CCC=CC(N)=O + fluoromethane (CF): ΔH -9.6 kcal/mol
  broken: C-C in C#CCC=CC(=O)CF 82.6, N-H in ammonia (N) 107.2
  formed: C-N in C#CCC=CC(N)=O 98.4, C-H in fluoromethane (CF) 101.0

C#CCC=CC(=O)CN(C)C + hydrogen chloride (Cl) -> CN(C)CCl + C#CCC=CC=O: ΔH 5.4 kcal/mol
  broken: C-C in C#CCC=CC(=O)CN(C)C 74.6, Cl-H in hydrogen chloride (Cl) 103.0
  formed: C-Cl in CN(C)CCl 81.9, C-H in C#CCC=CC=O 90.3

C#CCC=CC(=O)COC(C)=O + hydrogen chloride (Cl) -> C#CCC=CC(=O)CCl + acetic acid (CC(=O)O): ΔH -1.4 kcal/mol
  broken: C-O in C#CCC=CC(=O)COC(C)=O 80.3, Cl-H in hydrogen chloride (Cl) 103.0
  formed: C-Cl in C#CCC=CC(=O)CCl 75.4, O-H in acetic acid (CC(=O)O) 109.3

C#CCC=CC(=O)CS + hydrogen chloride (Cl) -> C#CCC=CC(=O)C(S)Cl + hydrogen ([H][H]): ΔH 18.0 kcal/mol
  broken: C-H in C#CCC=CC(=O)CS 80.5, Cl-H in hydrogen chloride (Cl) 103.0
  formed: C-Cl in C#CCC=CC(=O)C(S)Cl 61.4, H-H in hydrogen ([H][H]) 104.1

C#CCC=CC(=O)Cc1ccccc1 + hydrogen ([H][H]) -> C#CCC=CC=O + toluene (Cc1ccccc1): ΔH -4.3 kcal/mol
  broken: C-C in C#CCC=CC(=O)Cc1ccccc1 71.4, H-H in hydrogen ([H][H]) 104.1
  formed: C-H in C#CCC=CC=O 90.3, C-H in toluene (Cc1ccccc1) 89.5